Molecules relaxed and distorted, calculated positions (bohr). Atoms in the order of the SMILES, hydrogens last

# FC(F)c1cc(-c2ccccc2)on1

Relaxed:
{"atoms": ["F", "C", "F", "C", "C", "C", "C", "C", "C", "C", "C", "C", "O", "N", "H", "H", "H", "H", "H", "H", "H"],
 "positions": [[6.78, -4.831, 2.854], [6.633, -4.207, 0.372], [6.004, -6.346, -0.895], [4.648, -2.252, -0.012], [2.041, -2.363, 0.571], [1.165, -0.069, -0.196], [-1.327, 1.109, -0.175], [-3.378, -0.177, 0.876], [-5.754, 0.926, 0.895], [-6.107, 3.322, -0.13], [-4.069, 4.607, -1.178], [-1.684, 3.513, -1.204], [3.092, 1.302, -1.155], [5.297, -0.098, -1.032], [8.477, -3.567, -0.269], [1.016, -3.901, 1.408], [-3.112, -2.038, 1.676], [-7.332, -0.081, 1.711], [-7.959, 4.179, -0.113], [-4.335, 6.467, -1.979], [-0.1, 4.507, -2.021]]}

0.0418 hartree higher:
{"atoms": ["F", "C", "F", "C", "C", "C", "C", "C", "C", "C", "C", "C", "O", "N", "H", "H", "H", "H", "H", "H", "H"],
 "positions": [[6.8, -4.97, 2.976], [6.708, -4.304, 0.467], [5.97, -6.404, -0.977], [4.558, -2.248, 0.033], [1.975, -2.333, 0.539], [1.075, -0.091, -0.369], [-1.454, 1.005, -0.186], [-3.445, -0.211, 0.841], [-5.745, 0.947, 0.889], [-6.053, 3.286, -0.171], [-3.994, 4.565, -1.106], [-1.663, 3.526, -1.215], [3.145, 1.287, -1.209], [5.263, -0.205, -1.108], [8.471, -3.487, -0.241], [0.98, -3.906, 1.401], [-2.94, -1.948, 1.626], [-7.319, -0.16, 1.614], [-7.989, 4.083, -0.23], [-4.313, 6.408, -2.016], [-0.255, 4.536, -1.747]]}

# CC(C)(C)C/C(O)=C\c1ccco1

Relaxed:
{"atoms": ["C", "C", "C", "C", "C", "C", "O", "C", "C", "C", "C", "C", "O", "H", "H", "H", "H", "H", "H", "H", "H", "H", "H", "H", "H", "H", "H", "H", "H"],
 "positions": [[4.725, 0.82, 2.765], [2.363, 1.719, 1.376], [2.127, 4.579, 1.667], [2.603, 1.058, -1.423], [0.082, 0.337, 2.572], [-2.444, 1.083, 1.558], [-3.346, 3.184, 2.772], [-3.794, -0.024, -0.29], [-3.219, -2.255, -1.753], [-4.42, -3.222, -3.821], [-3.091, -5.47, -4.508], [-1.19, -5.713, -2.812], [-1.238, -3.774, -1.116], [4.937, -1.226, 2.616], [4.64, 1.314, 4.765], [6.412, 1.696, 1.962], [1.873, 5.107, 3.642], [3.835, 5.495, 0.964], [0.521, 5.314, 0.608], [2.888, -0.966, -1.686], [4.213, 2.052, -2.244], [0.914, 1.604, -2.469], [0.345, -1.685, 2.33], [0.066, 0.745, 4.595], [-4.962, 3.623, 2.071], [-5.579, 0.839, -0.815], [-6.049, -2.418, -4.73], [-3.494, -6.731, -6.049], [0.287, -7.08, -2.55]]}

0.0302 hartree higher:
{"atoms": ["C", "C", "C", "C", "C", "C", "O", "C", "C", "C", "C", "C", "O", "H", "H", "H", "H", "H", "H", "H", "H", "H", "H", "H", "H", "H", "H", "H", "H"],
 "positions": [[4.725, 0.82, 2.765], [2.363, 1.719, 1.376], [2.127, 4.579, 1.667], [2.603, 1.058, -1.423], [0.082, 0.337, 2.572], [-2.444, 1.083, 1.558], [-3.346, 3.184, 2.772], [-3.794, -0.024, -0.29], [-3.219, -2.255, -1.753], [-4.42, -3.222, -3.821], [-3.091, -5.47, -4.508], [-1.19, -5.713, -2.812], [-1.233, -4.008, -1.319], [4.937, -1.226, 2.616], [4.64, 1.314, 4.765], [6.412, 1.696, 1.962], [1.873, 5.107, 3.642], [3.835, 5.495, 0.964], [0.521, 5.314, 0.608], [2.888, -0.966, -1.686], [4.213, 2.052, -2.244], [0.914, 1.604, -2.469], [0.345, -1.685, 2.33], [0.066, 0.745, 4.595], [-4.962, 3.623, 2.071], [-5.579, 0.839, -0.815], [-6.049, -2.418, -4.73], [-3.494, -6.731, -6.049], [0.287, -7.08, -2.55]]}

# C#CC/C=C/O[C@@H](C=C)COC

0.0090 hartree higher:
{"atoms": ["C", "C", "C", "C", "C", "O", "C", "C", "C", "C", "O", "C", "H", "H", "H", "H", "H", "H", "H", "H", "H", "H", "H", "H", "H", "H"],
 "positions": [[7.595, -4.383, -2.969], [6.105, -4.597, -1.261], [4.3, -4.849, 0.814], [2.331, -2.796, 0.934], [2.167, -0.942, -0.763], [0.456, 0.968, -0.851], [-1.631, 0.753, 0.908], [-0.863, 1.922, 3.448], [1.324, 3.038, 3.98], [-3.668, 2.487, -0.248], [-4.754, 1.151, -2.27], [-6.534, 2.64, -3.572], [8.912, -4.209, -4.47], [3.375, -6.687, 0.653], [5.35, -4.893, 2.593], [1.049, -2.895, 2.522], [3.485, -0.794, -2.316], [-2.268, -1.036, 1.063], [-2.302, 1.732, 4.896], [2.779, 3.226, 2.561], [1.706, 3.765, 5.848], [-5.096, 2.901, 1.197], [-2.858, 4.283, -0.893], [-7.306, 1.489, -5.087], [-8.067, 3.239, -2.323], [-5.645, 4.323, -4.38]]}

Relaxed:
{"atoms": ["C", "C", "C", "C", "C", "O", "C", "C", "C", "C", "O", "C", "H", "H", "H", "H", "H", "H", "H", "H", "H", "H", "H", "H", "H", "H"],
 "positions": [[7.595, -4.383, -2.969], [6.105, -4.597, -1.261], [4.3, -4.849, 0.814], [2.331, -2.796, 0.934], [2.167, -0.942, -0.763], [0.456, 0.968, -0.851], [-1.574, 0.907, 0.895], [-0.863, 1.922, 3.448], [1.324, 3.038, 3.98], [-3.668, 2.487, -0.248], [-4.754, 1.151, -2.27], [-6.534, 2.64, -3.572], [8.912, -4.209, -4.47], [3.375, -6.687, 0.653], [5.35, -4.893, 2.593], [1.049, -2.895, 2.522], [3.485, -0.794, -2.316], [-2.268, -1.036, 1.063], [-2.302, 1.732, 4.896], [2.779, 3.226, 2.561], [1.706, 3.765, 5.848], [-5.096, 2.901, 1.197], [-2.858, 4.283, -0.893], [-7.306, 1.489, -5.087], [-8.067, 3.239, -2.323], [-5.645, 4.323, -4.38]]}

# C=C[C@@H](O)S/C=C\CCO

Relaxed:
{"atoms": ["C", "C", "C", "O", "S", "C", "C", "C", "C", "O", "H", "H", "H", "H", "H", "H", "H", "H", "H", "H", "H", "H"],
 "positions": [[5.687, 1.176, -3.84], [5.286, -0.252, -1.81], [4.516, 0.764, 0.707], [4.42, 3.414, 0.607], [1.533, -0.618, 1.782], [-0.427, 0.248, -0.745], [-2.77, -0.648, -1.047], [-4.033, -2.469, 0.719], [-5.386, -1.113, 2.874], [-7.286, 0.562, 1.993], [5.489, 3.205, -3.757], [6.235, 0.327, -5.613], [5.486, -2.286, -1.891], [5.841, 0.11, 2.152], [3.704, 3.995, 2.17], [0.386, 1.598, -2.047], [-3.838, 0.036, -2.655], [-5.406, -3.609, -0.31], [-2.625, -3.746, 1.532], [-4.005, -0.101, 4.033], [-6.35, -2.477, 4.072], [-6.462, 1.885, 1.068]]}

0.1728 hartree higher:
{"atoms": ["C", "C", "C", "O", "S", "C", "C", "C", "C", "O", "H", "H", "H", "H", "H", "H", "H", "H", "H", "H", "H", "H"],
 "positions": [[5.65, 1.217, -3.555], [5.282, -0.204, -1.84], [4.637, 0.798, 0.927], [4.684, 3.242, 0.777], [1.429, -0.66, 1.572], [-0.36, 0.225, -0.604], [-2.92, -0.568, -1.053], [-4.114, -2.643, 0.569], [-5.35, -1.257, 2.771], [-7.527, 0.501, 2.138], [5.375, 3.156, -3.711], [5.987, 0.151, -5.638], [5.324, -2.45, -1.857], [6.194, 0.045, 2.253], [3.6, 3.968, 1.987], [0.512, 1.639, -2.05], [-3.698, 0.109, -2.734], [-5.594, -3.421, -0.111], [-2.49, -3.467, 1.692], [-3.812, -0.221, 3.892], [-6.453, -2.396, 4.107], [-6.536, 2.2, 1.195]]}